**Enthalpies of homolysis, computed (isolated molecules, 298.15 K, ±3 kJ/mol)**

O=C(O)CNC(=O)c1cccc(C(=O)O)c1

{"bond": "C-H", "radicals_formed": "O=C(O)CNC(=O)c1cc[c]c(C(=O)O)c1 + hydrogen atom, [H]", "enthalpy_of_homolysis_kj_per_mol": 476}
{"bond": "C-H", "radicals_formed": "O=C(O)CNC(=O)c1[c]c(C(=O)O)ccc1 + hydrogen atom, [H]", "enthalpy_of_homolysis_kj_per_mol": 470}
{"bond": "C-H", "radicals_formed": "O=C(O)CNC(=O)c1c[c]cc(C(=O)O)c1 + hydrogen atom, [H]", "enthalpy_of_homolysis_kj_per_mol": 469}
{"bond": "C-H", "radicals_formed": "O=C(O)CNC(=O)c1[c]ccc(C(=O)O)c1 + hydrogen atom, [H]", "enthalpy_of_homolysis_kj_per_mol": 464}
{"bond": "O-H", "radicals_formed": "[O]C(=O)CNC(=O)c1cccc(C(=O)O)c1 + hydrogen atom, [H]", "enthalpy_of_homolysis_kj_per_mol": 462}
{"bond": "C-O", "radicals_formed": "O=[C]CNC(=O)c1cccc(C(=O)O)c1 + hydroxyl radical, [OH]", "enthalpy_of_homolysis_kj_per_mol": 458}
{"bond": "O-H", "radicals_formed": "[O]C(=O)c1cccc(C(=O)NCC(=O)O)c1 + hydrogen atom, [H]", "enthalpy_of_homolysis_kj_per_mol": 455}
{"bond": "C-O", "radicals_formed": "O=[C]c1cccc(C(=O)NCC(=O)O)c1 + hydroxyl radical, [OH]", "enthalpy_of_homolysis_kj_per_mol": 455}
{"bond": "N-H", "radicals_formed": "O=C(O)C[N]C(=O)c1cccc(C(=O)O)c1 + hydrogen atom, [H]", "enthalpy_of_homolysis_kj_per_mol": 454}
{"bond": "C-C", "radicals_formed": "O=C(O)CNC(=O)c1c[c]ccc1 + O=[C]O", "enthalpy_of_homolysis_kj_per_mol": 442}
{"bond": "C-C", "radicals_formed": "O=[C]NCC(=O)O + O=C(O)c1c[c]ccc1", "enthalpy_of_homolysis_kj_per_mol": 423}
{"bond": "C-N", "radicals_formed": "[NH]CC(=O)O + O=[C]c1cccc(C(=O)O)c1", "enthalpy_of_homolysis_kj_per_mol": 403}
{"bond": "C-N", "radicals_formed": "[CH2]C(=O)O + [NH]C(=O)c1cccc(C(=O)O)c1", "enthalpy_of_homolysis_kj_per_mol": 377}
{"bond": "C-C", "radicals_formed": "O=[C]O + [CH2]NC(=O)c1cccc(C(=O)O)c1", "enthalpy_of_homolysis_kj_per_mol": 354}
{"bond": "C-H", "radicals_formed": "O=C(O)[CH]NC(=O)c1cccc(C(=O)O)c1 + hydrogen atom, [H]", "enthalpy_of_homolysis_kj_per_mol": 346}

O=C(O)CNC(=O)c1cccc(CO)c1

{"bond": "C-H", "radicals_formed": "O=C(O)CNC(=O)c1cc[c]c(CO)c1 + hydrogen atom, [H]", "enthalpy_of_homolysis_kj_per_mol": 476}
{"bond": "C-H", "radicals_formed": "O=C(O)CNC(=O)c1c[c]cc(CO)c1 + hydrogen atom, [H]", "enthalpy_of_homolysis_kj_per_mol": 472}
{"bond": "O-H", "radicals_formed": "[O]C(=O)CNC(=O)c1cccc(CO)c1 + hydrogen atom, [H]", "enthalpy_of_homolysis_kj_per_mol": 467}
{"bond": "C-H", "radicals_formed": "O=C(O)CNC(=O)c1[c]ccc(CO)c1 + hydrogen atom, [H]", "enthalpy_of_homolysis_kj_per_mol": 466}
{"bond": "C-H", "radicals_formed": "O=C(O)CNC(=O)c1[c]c(CO)ccc1 + hydrogen atom, [H]", "enthalpy_of_homolysis_kj_per_mol": 466}
{"bond": "C-O", "radicals_formed": "O=[C]CNC(=O)c1cccc(CO)c1 + hydroxyl radical, [OH]", "enthalpy_of_homolysis_kj_per_mol": 463}
{"bond": "N-H", "radicals_formed": "O=C(O)C[N]C(=O)c1cccc(CO)c1 + hydrogen atom, [H]", "enthalpy_of_homolysis_kj_per_mol": 455}
{"bond": "O-H", "radicals_formed": "[O]Cc1cccc(C(=O)NCC(=O)O)c1 + hydrogen atom, [H]", "enthalpy_of_homolysis_kj_per_mol": 439}
{"bond": "C-C", "radicals_formed": "O=[C]NCC(=O)O + OCc1c[c]ccc1", "enthalpy_of_homolysis_kj_per_mol": 428}
{"bond": "C-C", "radicals_formed": "O=C(O)CNC(=O)c1c[c]ccc1 + [CH2]O", "enthalpy_of_homolysis_kj_per_mol": 416}
{"bond": "C-N", "radicals_formed": "[NH]CC(=O)O + O=[C]c1cccc(CO)c1", "enthalpy_of_homolysis_kj_per_mol": 405}
{"bond": "C-N", "radicals_formed": "[CH2]C(=O)O + [NH]C(=O)c1cccc(CO)c1", "enthalpy_of_homolysis_kj_per_mol": 380}
{"bond": "C-C", "radicals_formed": "O=[C]O + [CH2]NC(=O)c1cccc(CO)c1", "enthalpy_of_homolysis_kj_per_mol": 360}
{"bond": "C-H", "radicals_formed": "O=C(O)CNC(=O)c1cccc([CH]O)c1 + hydrogen atom, [H]", "enthalpy_of_homolysis_kj_per_mol": 357}
{"bond": "C-H", "radicals_formed": "O=C(O)[CH]NC(=O)c1cccc(CO)c1 + hydrogen atom, [H]", "enthalpy_of_homolysis_kj_per_mol": 349}
{"bond": "C-O", "radicals_formed": "[CH2]c1cccc(C(=O)NCC(=O)O)c1 + hydroxyl radical, [OH]", "enthalpy_of_homolysis_kj_per_mol": 341}

O=C(O)CNC(=O)c1cccc(O)c1

{"bond": "C-H", "radicals_formed": "O=C(O)CNC(=O)c1cc[c]c(O)c1 + hydrogen atom, [H]", "enthalpy_of_homolysis_kj_per_mol": 478}
{"bond": "C-H", "radicals_formed": "O=C(O)CNC(=O)c1[c]c(O)ccc1 + hydrogen atom, [H]", "enthalpy_of_homolysis_kj_per_mol": 478}
{"bond": "C-H", "radicals_formed": "O=C(O)CNC(=O)c1c[c]cc(O)c1 + hydrogen atom, [H]", "enthalpy_of_homolysis_kj_per_mol": 473}
{"bond": "C-H", "radicals_formed": "O=C(O)CNC(=O)c1[c]ccc(O)c1 + hydrogen atom, [H]", "enthalpy_of_homolysis_kj_per_mol": 470}
{"bond": "C-O", "radicals_formed": "O=C(O)CNC(=O)c1c[c]ccc1 + hydroxyl radical, [OH]", "enthalpy_of_homolysis_kj_per_mol": 469}
{"bond": "O-H", "radicals_formed": "[O]C(=O)CNC(=O)c1cccc(O)c1 + hydrogen atom, [H]", "enthalpy_of_homolysis_kj_per_mol": 468}
{"bond": "C-O", "radicals_formed": "O=[C]CNC(=O)c1cccc(O)c1 + hydroxyl radical, [OH]", "enthalpy_of_homolysis_kj_per_mol": 463}
{"bond": "N-H", "radicals_formed": "O=C(O)C[N]C(=O)c1cccc(O)c1 + hydrogen atom, [H]", "enthalpy_of_homolysis_kj_per_mol": 456}
{"bond": "C-C", "radicals_formed": "O=[C]NCC(=O)O + Oc1c[c]ccc1", "enthalpy_of_homolysis_kj_per_mol": 430}
{"bond": "C-N", "radicals_formed": "[NH]CC(=O)O + O=[C]c1cccc(O)c1", "enthalpy_of_homolysis_kj_per_mol": 407}
{"bond": "C-N", "radicals_formed": "[CH2]C(=O)O + [NH]C(=O)c1cccc(O)c1", "enthalpy_of_homolysis_kj_per_mol": 381}
{"bond": "O-H", "radicals_formed": "[O]c1cccc(C(=O)NCC(=O)O)c1 + hydrogen atom, [H]", "enthalpy_of_homolysis_kj_per_mol": 372}
{"bond": "C-C", "radicals_formed": "O=[C]O + [CH2]NC(=O)c1cccc(O)c1", "enthalpy_of_homolysis_kj_per_mol": 360}
{"bond": "C-H", "radicals_formed": "O=C(O)[CH]NC(=O)c1cccc(O)c1 + hydrogen atom, [H]", "enthalpy_of_homolysis_kj_per_mol": 350}